One bond to hydrogen stretched or pressed: calculated positions (Å) and forces (kJ/mol/Å, ±0.9); atoms in the order of the SMILES, hydrogens last

molecule	bond	relaxed length (Å)	length (Å)	force on H, away from its neighbour (kJ/mol/Å)	energy above the relaxed shape (kJ/mol)
C[Si](C)(C)C(=O)C(=O)[Si](C)(C)C	C3–H17	1.091	0.960	611.1	34.9
CN(C)COC(=S)Cc1ccc(F)cc1	C1–H18	1.088	1.415	-430.7	95.3
CC(C)COC(=N)CP(C)C	C3–H16	1.088	1.305	-385.7	51.5
C=C(CC)CO/C=C/C1CCC1	C3–H15	1.094	1.007	347.5	14.0
COC(=O)[C@@H](O)C[C@H]1CO1	C7–H16	1.092	1.005	352.9	14.2
CC(=O)CC/N=C/C(F)(F)F	C5–H17	1.090	0.958	615.8	35.3

C[Si](C)(C)C(=O)C(=O)[Si](C)(C)C

atom	x (Å)	y (Å)	z (Å)	Fx (kJ/mol/Å)	Fy (kJ/mol/Å)	Fz (kJ/mol/Å)
C1	1.335	1.801	-2.346	0.2	-1.2	1.0
Si2	-0.400	1.184	-2.059	-5.2	-4.9	-7.9
C3	-1.637	2.572	-2.139	-127.9	-411.9	-391.6
C4	-0.843	-0.190	-3.237	4.0	-2.7	0.8
C5	-0.518	0.510	-0.252	2.4	-1.3	0.1
O6	-1.328	0.932	0.561	-2.1	1.5	1.4
C7	0.423	-0.614	0.212	-3.1	1.6	1.0
O8	1.158	-1.110	-0.629	3.2	-1.4	-2.3
Si9	0.393	-1.195	2.055	0.5	-0.2	0.8
C10	0.728	0.279	3.146	-0.8	-1.9	1.7
C11	1.749	-2.461	2.189	-0.3	2.3	-2.2
C12	-1.277	-1.944	2.409	-0.8	1.5	2.8
H13	2.051	0.982	-2.277	-0.7	0.6	0.1
H14	1.419	2.249	-3.338	0.1	0.2	-1.0
H15	1.611	2.562	-1.616	0.9	1.0	0.5
H16	-1.645	3.027	-3.131	-2.1	-9.2	-3.9
H17	-1.428	3.255	-1.497	134.1	434.4	408.3
H18	-2.641	2.211	-1.921	-1.7	-8.1	-7.3
H19	-1.837	-0.585	-3.027	-0.7	0.0	-0.1
H20	-0.842	0.178	-4.265	-0.1	0.2	0.4
H21	-0.125	-1.006	-3.164	-1.4	1.2	-0.4
H22	-0.060	1.023	3.040	-0.6	0.6	-0.4
H23	0.772	-0.028	4.193	0.0	0.1	-0.8
H24	1.681	0.748	2.900	1.5	0.8	-0.6
H25	2.711	-2.031	1.908	-0.4	-0.7	0.3
H26	1.829	-2.838	3.209	0.0	-1.0	2.1
H27	1.559	-3.306	1.527	0.5	-0.5	-0.5
H28	-2.064	-1.199	2.296	0.9	-0.6	-0.1
H29	-1.311	-2.328	3.430	0.4	0.6	-1.6
H30	-1.488	-2.774	1.735	-0.5	-1.2	-1.1

CN(C)COC(=S)Cc1ccc(F)cc1

atom	x (Å)	y (Å)	z (Å)	Fx (kJ/mol/Å)	Fy (kJ/mol/Å)	Fz (kJ/mol/Å)
C1	1.626	0.431	1.528	82.6	-158.5	288.4
N2	2.524	-0.114	0.521	-13.7	-10.7	36.5
C3	2.339	-1.545	0.347	4.2	-8.1	-0.5
C4	2.535	0.612	-0.684	-2.3	7.5	1.4
O5	1.243	0.512	-1.397	3.9	-1.2	0.8
C6	0.413	1.544	-1.445	-1.8	2.2	-0.6
S7	0.719	3.089	-1.005	0.3	-1.0	1.9
C8	-0.938	1.077	-1.933	-0.2	-1.3	-2.8
C9	-1.617	0.303	-0.830	-0.4	0.0	-0.3
C10	-1.555	-1.088	-0.787	1.0	-0.3	-0.9
C11	-2.125	-1.798	0.265	-0.2	4.3	0.1
C12	-2.753	-1.089	1.272	-0.9	1.7	0.7
F13	-3.305	-1.765	2.293	0.2	0.3	-0.8
C14	-2.834	0.292	1.263	0.2	-1.8	1.1
C15	-2.260	0.983	0.204	0.6	-2.1	0.5
H16	0.569	0.268	1.279	6.4	-18.2	28.3
H17	1.798	1.501	1.630	8.0	-9.1	22.0
H18	1.893	-0.196	2.768	-84.7	192.0	-376.1
H19	2.536	-2.046	1.293	-0.6	4.2	-1.5
H20	3.047	-1.916	-0.393	-1.3	1.5	-0.9
H21	1.324	-1.800	0.024	-1.2	-0.5	0.6
H22	3.248	0.182	-1.381	0.0	-1.1	1.0
H23	2.727	1.666	-0.509	0.2	1.2	-0.2
H24	-0.790	0.436	-2.803	0.1	0.4	1.1
H25	-1.526	1.944	-2.220	0.1	0.5	0.3
H26	-1.053	-1.625	-1.581	-0.1	0.3	0.0
H27	-2.089	-2.875	0.309	0.2	-3.7	0.3
H28	-3.336	0.805	2.071	-0.3	0.0	0.2
H29	-2.299	2.064	0.186	-0.4	1.6	-0.3

CC(C)COC(=N)CP(C)C

atom	x (Å)	y (Å)	z (Å)	Fx (kJ/mol/Å)	Fy (kJ/mol/Å)	Fz (kJ/mol/Å)
C1	-2.287	-2.339	-1.646	-7.8	1.3	-1.5
C2	-1.760	-0.936	-1.371	9.6	19.9	2.3
C3	-2.869	0.099	-1.496	114.0	299.1	58.0
C4	-1.128	-0.906	0.004	3.0	2.2	3.0
O5	-0.532	0.383	0.186	2.6	-1.5	1.5
C6	0.129	0.569	1.343	-0.2	0.1	0.3
N7	0.173	-0.346	2.226	0.0	-2.1	0.8
C8	0.792	1.909	1.367	-0.7	-0.4	-2.2
P9	2.522	1.946	0.678	0.7	1.2	-0.2
C10	3.339	0.713	1.763	0.0	0.8	-0.9
C11	2.329	0.922	-0.833	-1.8	-2.3	1.0
H12	-2.732	-2.395	-2.639	0.5	-0.6	-0.3
H13	-3.058	-2.609	-0.923	0.2	-0.4	0.9
H14	-1.494	-3.085	-1.588	0.5	2.1	0.4
H15	-0.977	-0.705	-2.099	-0.7	-0.5	0.3
H16	-2.425	1.302	-1.254	-134.1	-354.4	-72.3
H17	-3.298	0.086	-2.499	7.0	17.5	3.3
H18	-3.670	-0.118	-0.786	6.0	17.2	5.1
H19	-0.356	-1.669	0.110	-1.1	-0.4	-0.3
H20	-1.870	-1.073	0.789	0.4	0.1	-0.7
H21	0.710	-0.027	3.025	0.0	0.7	0.5
H22	0.203	2.621	0.790	0.0	-0.2	0.0
H23	0.860	2.276	2.391	-0.1	0.1	1.0
H24	4.349	0.545	1.391	-0.1	0.1	-0.2
H25	3.420	1.109	2.775	0.2	0.0	1.0
H26	2.807	-0.239	1.786	-0.5	-1.5	0.1
H27	1.654	1.416	-1.530	0.2	-0.4	-0.1
H28	1.944	-0.075	-0.615	1.0	2.4	-1.0
H29	3.305	0.831	-1.308	0.9	-0.1	0.1

C=C(CC)CO/C=C/C1CCC1

atom	x (Å)	y (Å)	z (Å)	Fx (kJ/mol/Å)	Fy (kJ/mol/Å)	Fz (kJ/mol/Å)
C1	0.342	-2.097	-3.161	-0.2	4.0	5.9
C2	0.363	-0.852	-2.682	6.2	-12.2	-0.4
C3	0.666	0.370	-3.500	257.1	-197.8	-22.9
C4	0.987	0.109	-4.962	5.4	-1.5	-0.8
C5	0.033	-0.601	-1.243	0.3	2.7	-1.2
O6	1.117	0.100	-0.645	-0.8	-0.6	-0.4
C7	0.952	0.434	0.658	0.4	-0.9	-0.8
C8	-0.095	0.177	1.450	0.8	2.3	1.7
C9	-0.134	0.611	2.871	-1.0	-1.6	-0.7
C10	-1.357	1.413	3.385	1.0	-0.1	2.2
C11	-1.236	0.657	4.725	0.5	-1.2	-2.7
C12	-0.447	-0.435	3.971	1.8	-1.7	2.4
H13	0.125	-2.935	-2.512	-0.9	-1.0	0.1
H14	0.536	-2.315	-4.200	1.1	-0.3	-3.1
H15	-0.120	0.995	-3.430	-271.9	215.2	23.1
H16	1.497	0.895	-3.023	5.5	-5.8	-0.8
H17	1.860	-0.533	-5.064	0.7	-0.6	-1.5
H18	1.200	1.045	-5.477	-0.7	-1.4	0.9
H19	0.154	-0.372	-5.472	-0.7	0.1	-0.2
H20	-0.871	0.016	-1.161	0.1	-0.7	0.8
H21	-0.139	-1.540	-0.712	-1.0	-0.3	-0.1
H22	1.819	0.968	1.024	-0.1	0.4	0.2
H23	-0.957	-0.363	1.078	-0.7	-0.4	0.1
H24	0.783	1.144	3.129	0.6	0.2	-0.5
H25	-2.258	1.115	2.847	-0.1	-0.1	-0.6
H26	-1.285	2.498	3.389	-0.6	1.4	-0.5
H27	-0.597	1.193	5.424	0.1	0.6	0.2
H28	-2.153	0.366	5.232	-0.7	-0.2	0.6
H29	0.394	-0.914	4.472	-2.1	1.0	-1.4
H30	-1.115	-1.203	3.581	0.2	0.5	0.6

COC(=O)[C@@H](O)C[C@H]1CO1

atom	x (Å)	y (Å)	z (Å)	Fx (kJ/mol/Å)	Fy (kJ/mol/Å)	Fz (kJ/mol/Å)
C1	-1.005	0.850	3.153	0.8	-1.4	-0.1
O2	-0.332	0.349	1.989	1.4	0.4	0.4
C3	-1.101	-0.355	1.162	-5.9	-1.6	0.6
O4	-2.277	-0.570	1.339	3.1	0.7	-0.1
C5	-0.344	-0.866	-0.044	11.6	-4.7	2.2
O6	-1.199	-1.665	-0.824	-1.9	1.3	-0.2
C7	0.208	0.289	-0.875	255.3	-182.4	108.4
C8	0.985	-0.233	-2.046	4.8	-5.5	6.3
C9	2.173	0.459	-2.533	2.7	0.2	0.9
O10	2.295	-0.723	-1.736	-1.6	0.9	-2.5
H11	-1.806	1.523	2.862	-1.1	0.3	-0.4
H12	-1.418	0.027	3.729	0.2	0.9	0.0
H13	-0.247	1.376	3.720	-0.1	-0.1	0.6
H14	0.495	-1.467	0.318	-2.7	0.2	0.2
H15	-2.058	-1.653	-0.383	0.2	0.0	-0.1
H16	-0.560	0.850	-1.201	-270.3	196.2	-113.9
H17	0.859	0.906	-0.256	3.2	-5.6	-0.3
H18	0.436	-0.865	-2.734	-0.2	0.1	-0.7
H19	2.477	0.346	-3.565	0.3	-0.2	-1.0
H20	2.488	1.371	-2.041	0.1	0.3	-0.3

CC(=O)CC/N=C/C(F)(F)F

atom	x (Å)	y (Å)	z (Å)	Fx (kJ/mol/Å)	Fy (kJ/mol/Å)	Fz (kJ/mol/Å)
C1	1.015	-2.289	-1.494	-0.4	-2.1	-0.2
C2	0.707	-0.845	-1.210	-3.2	-0.1	-1.8
O3	1.565	-0.052	-0.891	1.4	0.1	-0.1
C4	-0.744	-0.426	-1.349	11.6	-2.6	3.6
C5	-1.027	0.924	-0.717	542.7	-169.2	143.0
N6	-0.997	0.787	0.732	6.6	-2.7	5.1
C7	-0.074	1.392	1.340	1.3	1.0	0.6
C8	0.038	1.292	2.839	-0.3	4.3	1.6
F9	1.220	0.764	3.177	1.2	-0.9	-0.2
F10	-0.013	2.519	3.379	-0.1	-1.7	-0.4
F11	-0.913	0.560	3.392	-0.4	-0.7	-0.2
H12	2.088	-2.438	-1.554	-0.2	0.0	0.2
H13	0.533	-2.610	-2.418	0.8	0.5	1.1
H14	0.607	-2.901	-0.688	0.5	0.4	-0.7
H15	-0.968	-0.396	-2.419	-0.8	0.5	-1.7
H16	-1.388	-1.194	-0.916	-0.5	0.0	0.5
H17	-1.911	1.206	-0.956	-568.5	179.9	-153.8
H18	-0.307	1.664	-1.076	8.6	-4.6	1.7
H19	0.693	2.005	0.863	-0.3	-1.9	1.5